**Electron affinities of radicals, computed (isolated molecules, 298.15 K, ±0.5 kcal/mol)**

| radical | anion | electron affinity (kcal/mol) |
| --- | --- | --- |
| N#C[C]1CCN(c2ccccc2)CC1 | N#C[C-]1CCN(c2ccccc2)CC1 | 35.3 |
| [CH2]C(=O)Oc1ccc(CC)s1 | [CH2-]C(=O)Oc1ccc(CC)s1 | 51.8 |
| CN(C[N+](=O)[O-])C(=O)[CH]Cl | CN(C[N+](=O)[O-])C(=O)[CH-]Cl | 54.2 |
| [CH2]C(=O)NC=CC=O | [CH2-]C(=O)NC=CC=O | 55.7 |
| CC(=O)[N]C=CC=O | CC(=O)[N-]C=CC=O | 75.6 |